# Bond dissociation enthalpies of COC(CS(C)(=O)=O)OC(C)=O, computed (isolated molecules, 298.15 K, from a machine-learned potential, ±0.5 kcal/mol)

bond	radicals formed	bond dissociation enthalpy (kcal/mol)
C-S	COC(C[S](=O)=O)OC(C)=O + methyl radical ([CH3])	72.8
C-S	[CH2]C(OC)OC(C)=O + C[S](=O)=O	73.1
C-O	methyl radical ([CH3]) + CC(=O)OC([O])CS(C)(=O)=O	85.3
C-O	CO[CH]CS(C)(=O)=O + CC([O])=O	87.7
C-O	methoxy radical (C[O]) + CC(=O)O[CH]CS(C)(=O)=O	89.5
C-C	CO[CH]OC(C)=O + [CH2]S(C)(=O)=O	93.6
C-C	COC(CS(C)(=O)=O)O[C]=O + methyl radical ([CH3])	94.6
C-H	CO[C](CS(C)(=O)=O)OC(C)=O + hydrogen atom ([H])	96.4
C-O	COC([O])CS(C)(=O)=O + acetyl radical (C[C]=O)	97.7
C-H	[CH2]OC(CS(C)(=O)=O)OC(C)=O + hydrogen atom ([H])	98.3
C-H	[CH2]C(=O)OC(CS(C)(=O)=O)OC + hydrogen atom ([H])	98.7
C-H	COC([CH]S(C)(=O)=O)OC(C)=O + hydrogen atom ([H])	103.3
C-H	[CH2]S(=O)(=O)CC(OC)OC(C)=O + hydrogen atom ([H])	104.5